Computed tautomers (isolated molecules, 298.15 K, machine-learned potential, ±1.9 kJ/mol):

tautomer A: tautomer B; ΔH (A to B) (kJ/mol); ΔG (A to B) (kJ/mol)
- CC(O)=CC(=N)CC(F)F: CC(=O)CC(=N)CC(F)F; 12.3; 8.5
- CC(O)=CC(N)=CC(F)F: CC(=O)CC(=N)CC(F)F; -29.2; -32.5
- C=C(O)CC(=N)CC(F)F: CC(=O)CC(=N)CC(F)F; -47.2; -50.9
- C=C(O)CC(N)=CC(F)F: CC(=O)CC(=N)CC(F)F; -58.3; -60.8
- CC(O)=NC=C(O)CCc1ccccc1: CC(=O)NCC(=O)CCc1ccccc1; -68.6; -69.4
- CC(=O)NC=C(O)CCc1ccccc1: CC(=O)NCC(=O)CCc1ccccc1; -24.9; -27.4
- C=C(O)NCC(O)=CCc1ccccc1: CC(=O)NCC(=O)CCc1ccccc1; -156.5; -157.2
- CC(=O)NCC(O)=CCc1ccccc1: CC(=O)NCC(=O)CCc1ccccc1; -35.5; -35.9
- OC(C=CC(F)F)=Cc1cccs1: O=C(C=CC(F)F)Cc1cccs1; -7.7; -9.0
- CC(C)c1cc2c(o1)CC(=S)C=C2: CC(C)c1cc2ccc(S)cc2o1; -91.2; -92.5
- CC=C1NC(CN)=CS1: CCc1nc(CN)cs1; -84.8; -84.0
- CC(O)=NCSCBr: CC(=O)NCSCBr; -54.9; -55.6
- C=C(O)NCSCBr: CC(=O)NCSCBr; -103.3; -104.5